Calculated tautomeric equilibria (isolated molecules, 298.15 K, machine-learned potential, ±0.6 kcal/mol)

| tautomer A | tautomer B | ΔH (A to B) (kcal/mol) | ΔG (A to B) (kcal/mol) |
| --- | --- | --- | --- |
| CC(C)(C)CC(=O)CN[N+](=O)[O-] | CC(C)(C)CC(O)=CN[N+](=O)[O-] | 8.9 | 9.3 |
| CC(C)(C)CC(=O)CN[N+](=O)[O-] | CC(C)(C)C=C(O)CN[N+](=O)[O-] | 11.8 | 11.9 |
| CC(C)(C)CC(=O)COS(C)(=O)=O | CC(C)(C)C=C(O)COS(C)(=O)=O | 10.1 | 10.0 |
| CC(C)(C)CC(=O)COS(C)(=O)=O | CC(C)(C)CC(O)=COS(C)(=O)=O | 9.1 | 8.7 |